Heats of reaction, computed (isolated molecules, 298.15 K, ±0.5 to 1 kcal/mol)

reaction	type	ΔH (kcal/mol)	ΔG (kcal/mol)
O=C1C=CC=CC1B(O)O + NO -> ON=C1C=CC=CC1B(O)O + O	oxime formation	-8.5	-6.7
CS(=O)(=O)c1cocc1Cc1ccccc1 + O[N+](=O)[O-] -> CS(=O)(=O)c1cocc1Cc1ccc([N+](=O)[O-])cc1 + O	nitration of the aromatic ring with nitric acid	-30.2	-28.5
CN(C)CNC(=O)CC#N + O -> CN(C)CNC(=O)CC(N)=O	addition of water to the C≡N bond	-20.0	-8.3
CP(C)C12CCCSC1CCCS2 + OO -> CP(C)C12CCCS(=O)C1CCCS2 + O	oxidation of the sulfur atom with hydrogen peroxide	-54.1	-52.9
O=CCC(CF)CCCl + C -> CC(CC=O)CCCl + CF	exchange of groups with methane	6.7	5.6
CO[SiH2]P(C)C + ClCl -> CO[SiH2]P(C)CCl + Cl	chlorination of a saturated carbon	-26.4	-25.7
C=C(C)C1COC1=O + C=CC=C -> CC1(C2COC2=O)CC=CCC1	Diels-Alder reaction with 1,3-butadiene	-40.0	-24.4
CSC1(C)CCCCO1 + OO -> CS(=O)C1(C)CCCCO1 + O	oxidation of the sulfur atom with hydrogen peroxide	-53.0	-51.5
CCC(=O)CCl + C -> CCC(C)=O + CCl	exchange of groups with methane	1.0	-0.7
CC(=O)NCOC1CS1 + C -> CC + O=CNCOC1CS1	exchange of groups with methane	11.2	10.5
CC(CCBr)C(C)(C)C + ClCl -> CC(CCBr)C(C)(C)CCl + Cl	chlorination of a saturated carbon	-29.2	-28.1
COP(=O)(OC)OCC(=O)O + CN -> CNC(=O)COP(=O)(OC)OC + O	condensation of the acid with methylamine	-9.7	-9.5